## Computed effects of one substituent (gas phase, 298.15 K, machine-learned potential, ±2 kJ/mol)

### Bond dissociation enthalpy

substituent: molecule; product; bond dissociation enthalpy (kJ/mol)
4-chlorophenyl: Clc1ccc(CCCc2ccc(Cl)cc2)cc1; Clc1ccc([CH]CCc2ccc(Cl)cc2)cc1 + [H]; 365
cyclopropyl: Clc1ccc(CCCC2CC2)cc1; Clc1ccc([CH]CCC2CC2)cc1 + [H]; 365
hydroxy: OCCCc1ccc(Cl)cc1; OCC[CH]c1ccc(Cl)cc1 + [H]; 366
methyl: CCCCc1ccc(Cl)cc1; CCC[CH]c1ccc(Cl)cc1 + [H]; 367
H: CCCc1ccc(Cl)cc1; CC[CH]c1ccc(Cl)cc1 + [H]; 367
methylsulfinyl: CS(=O)CCCc1ccc(Cl)cc1; CS(=O)CC[CH]c1ccc(Cl)cc1 + [H]; 370
chloro: ClCCCc1ccc(Cl)cc1; ClCC[CH]c1ccc(Cl)cc1 + [H]; 371
trifluoromethoxy: FC(F)(F)OCCCc1ccc(Cl)cc1; FC(F)(F)OCC[CH]c1ccc(Cl)cc1 + [H]; 374

### Deprotonation enthalpy

substituent: molecule; product; deprotonation enthalpy (kJ/mol)
nitro: O=C(NCCO)NC[N+](=O)[O-]; O=C(N[CH-][N+](=O)[O-])NCCO; 1420
formyl: O=CCNC(=O)NCCO; O=C[CH-]NC(=O)NCCO; 1424
carboxy: O=C(O)CNC(=O)NCCO; O=C(O)[CH-]NC(=O)NCCO; 1456
cyano: N#CCNC(=O)NCCO; N#C[CH-]NC(=O)NCCO; 1460
methoxycarbonyl: COC(=O)CNC(=O)NCCO; COC(=O)[CH-]NC(=O)NCCO; 1460
acetyl: CC(=O)CNC(=O)NCCO; CC(=O)[CH-]NC(=O)NCCO; 1467
methylsulfonyl: CS(=O)(=O)CNC(=O)NCCO; CS(=O)(=O)[CH-]NC(=O)NCCO; 1473
carbamoyl: NC(=O)CNC(=O)NCCO; NC(=O)[CH-]NC(=O)NCCO; 1483

nitro: COC(=O)CN(C)C(=O)C[N+](=O)[O-]; COC(=O)[CH-]N(C)C(=O)C[N+](=O)[O-]; 1437
trifluoromethyl: COC(=O)CN(C)C(=O)CC(F)(F)F; COC(=O)[CH-]N(C)C(=O)CC(F)(F)F; 1457
formyl: COC(=O)CN(C)C(=O)CC=O; COC(=O)[CH-]N(C)C(=O)CC=O; 1463
acetyl: COC(=O)CN(C)C(=O)CC(C)=O; COC(=O)[CH-]N(C)C(=O)CC(C)=O; 1468
chloro: COC(=O)CN(C)C(=O)CCl; COC(=O)[CH-]N(C)C(=O)CCl; 1468
acetamido: COC(=O)CN(C)C(=O)CNC(C)=O; COC(=O)[CH-]N(C)C(=O)CNC(C)=O; 1468
carbamoyl: COC(=O)CN(C)C(=O)CC(N)=O; COC(=O)[CH-]N(C)C(=O)CC(N)=O; 1471
hydroxy: COC(=O)CN(C)C(=O)CO; COC(=O)[CH-]N(C)C(=O)CO; 1472
chloromethyl: COC(=O)CN(C)C(=O)CCCl; COC(=O)[CH-]N(C)C(=O)CCCl; 1474
hydroxymethyl: COC(=O)CN(C)C(=O)CCO; COC(=O)[CH-]N(C)C(=O)CCO; 1475
propargyl: C#CCCC(=O)N(C)CC(=O)OC; C#CCCC(=O)N(C)[CH-]C(=O)OC; 1482
amino: COC(=O)CN(C)C(=O)CN; COC(=O)[CH-]N(C)C(=O)CN; 1484
methoxy: COCC(=O)N(C)CC(=O)OC; COCC(=O)N(C)[CH-]C(=O)OC; 1485
benzyl: COC(=O)CN(C)C(=O)CCc1ccccc1; COC(=O)[CH-]N(C)C(=O)CCc1ccccc1; 1485
methylthio: COC(=O)CN(C)C(=O)CSC; COC(=O)[CH-]N(C)C(=O)CSC; 1486
vinyl: C=CCC(=O)N(C)CC(=O)OC; C=CCC(=O)N(C)[CH-]C(=O)OC; 1488
tert-butyl: COC(=O)CN(C)C(=O)CC(C)(C)C; COC(=O)[CH-]N(C)C(=O)CC(C)(C)C; 1489
cyclopropyl: COC(=O)CN(C)C(=O)CC1CC1; COC(=O)[CH-]N(C)C(=O)CC1CC1; 1490
ethyl: CCCC(=O)N(C)CC(=O)OC; CCCC(=O)N(C)[CH-]C(=O)OC; 1493
methyl: CCC(=O)N(C)CC(=O)OC; CCC(=O)N(C)[CH-]C(=O)OC; 1500